Calculated enthalpies of homolysis (isolated molecules, 298.15 K, from a machine-learned potential, ±0.5 kcal/mol)

C=CCCSCC=C

bond: radicals formed; enthalpy of homolysis (kcal/mol)
C-S: C=CCC[S] + allyl radical ([CH2]C=C); 60.3
C-C: allyl radical ([CH2]C=C) + [CH2]SCC=C; 67.9
C-S: [CH2]CC=C + C=CC[S]; 75.3
C-H: C=C[CH]SCCC=C + hydrogen atom ([H]); 82.6
C-H: C=C[CH]CSCC=C + hydrogen atom ([H]); 85.4
C-H: C=CC[CH]SCC=C + hydrogen atom ([H]); 93.5
C-C: [CH2]SCCC=C + vinyl radical ([CH]=C); 94.1
C-C: vinyl radical ([CH]=C) + [CH2]CSCC=C; 99.3
C-H: C=[C]CCSCC=C + hydrogen atom ([H]); 108.0
C-H: C=[C]CSCCC=C + hydrogen atom ([H]); 109.3
C-H: [CH]=CCCSCC=C + hydrogen atom ([H]); 111.1
C-H: [CH]=CCSCCC=C + hydrogen atom ([H]); 111.8

C=CCCSCc1ccc(C(F)(F)F)cc1

C-S: C=CCC[S] + [CH2]c1ccc(C(F)(F)F)cc1; 62.6
C-C: allyl radical ([CH2]C=C) + [CH2]SCc1ccc(C(F)(F)F)cc1; 68.4
C-S: [CH2]CC=C + FC(F)(F)c1ccc(C[S])cc1; 75.8
C-H: C=CCCS[CH]c1ccc(C(F)(F)F)cc1 + hydrogen atom ([H]); 83.4
C-H: C=C[CH]CSCc1ccc(C(F)(F)F)cc1 + hydrogen atom ([H]); 83.9
C-H: C=CC[CH]SCc1ccc(C(F)(F)F)cc1 + hydrogen atom ([H]); 94.1
C-C: [CH2]SCCC=C + FC(F)(F)c1cc[c]cc1; 96.8
C-C: vinyl radical ([CH]=C) + [CH2]CSCc1ccc(C(F)(F)F)cc1; 99.3
C-H: C=[C]CCSCc1ccc(C(F)(F)F)cc1 + hydrogen atom ([H]); 107.7
C-C: C=CCCSCc1cc[c]cc1 + F[C](F)F; 110.8
C-H: [CH]=CCCSCc1ccc(C(F)(F)F)cc1 + hydrogen atom ([H]); 111.0
C-H: C=CCCSCc1[c]cc(C(F)(F)F)cc1 + hydrogen atom ([H]); 113.1
C-H: C=CCCSCc1c[c]c(C(F)(F)F)cc1 + hydrogen atom ([H]); 113.9
C-F: C=CCCSCc1ccc([C](F)F)cc1 + fluorine atom ([F]); 119.2

C=CCCSCc1ccc(C)cc1

C-S: C=CCC[S] + [CH2]c1ccc(C)cc1; 62.7
C-C: allyl radical ([CH2]C=C) + [CH2]SCc1ccc(C)cc1; 68.3
C-S: [CH2]CC=C + Cc1ccc(C[S])cc1; 75.7
C-H: C=CCCS[CH]c1ccc(C)cc1 + hydrogen atom ([H]); 84.0
C-H: C=C[CH]CSCc1ccc(C)cc1 + hydrogen atom ([H]); 84.1
C-H: [CH2]c1ccc(CSCCC=C)cc1 + hydrogen atom ([H]); 89.3
C-H: C=CC[CH]SCc1ccc(C)cc1 + hydrogen atom ([H]); 93.3
C-C: [CH2]SCCC=C + Cc1cc[c]cc1; 96.7
C-C: vinyl radical ([CH]=C) + [CH2]CSCc1ccc(C)cc1; 99.4
C-C: C=CCCSCc1cc[c]cc1 + methyl radical ([CH3]); 103.5
C-H: C=[C]CCSCc1ccc(C)cc1 + hydrogen atom ([H]); 107.7
C-H: [CH]=CCCSCc1ccc(C)cc1 + hydrogen atom ([H]); 111.1
C-H: C=CCCSCc1[c]cc(C)cc1 + hydrogen atom ([H]); 112.4
C-H: C=CCCSCc1c[c]c(C)cc1 + hydrogen atom ([H]); 112.4

C=CCSCC

C-S: allyl radical ([CH2]C=C) + CC[S]; 60.0
C-S: C=CC[S] + ethyl radical ([CH2]C); 74.6
C-H: C=C[CH]SCC + hydrogen atom ([H]); 82.0
C-C: [CH2]SCC=C + methyl radical ([CH3]); 82.7
C-H: C=CCS[CH]C + hydrogen atom ([H]); 93.3
C-C: vinyl radical ([CH]=C) + [CH2]SCC; 93.8
C-H: [CH2]CSCC=C + hydrogen atom ([H]); 100.4
C-H: C=[C]CSCC + hydrogen atom ([H]); 108.3
C-H: [CH]=CCSCC + hydrogen atom ([H]); 111.3